Computed positions (Å), relaxed molecules. Atoms in the order of the SMILES, hydrogens last

# Cc1ccc(CC(=N)OCP(C)C)cc1

| atom | x (Å) | y (Å) | z (Å) |
| --- | --- | --- | --- |
| C1 | 2.863 | -4.861 | 1.318 |
| C2 | 2.059 | -3.596 | 1.203 |
| C3 | 0.691 | -3.629 | 0.942 |
| C4 | -0.043 | -2.454 | 0.817 |
| C5 | 0.571 | -1.212 | 0.952 |
| C6 | -0.209 | 0.056 | 0.771 |
| C7 | -0.247 | 0.539 | -0.662 |
| N8 | 0.277 | 0.019 | -1.690 |
| O9 | -0.959 | 1.683 | -0.734 |
| C10 | -1.072 | 2.261 | -2.041 |
| P11 | -2.030 | 3.828 | -2.006 |
| C12 | -1.153 | 4.698 | -0.650 |
| C13 | -3.520 | 3.262 | -1.097 |
| C14 | 1.940 | -1.176 | 1.215 |
| C15 | 2.671 | -2.350 | 1.340 |
| H16 | 3.502 | -4.840 | 2.199 |
| H17 | 2.215 | -5.732 | 1.388 |
| H18 | 3.506 | -4.990 | 0.448 |
| H19 | 0.193 | -4.585 | 0.836 |
| H20 | -1.105 | -2.505 | 0.612 |
| H21 | 0.213 | 0.861 | 1.376 |
| H22 | -1.241 | -0.070 | 1.100 |
| H23 | 0.769 | -0.830 | -1.429 |
| H24 | -1.556 | 1.551 | -2.713 |
| H25 | -0.075 | 2.451 | -2.442 |
| H26 | -1.072 | 4.080 | 0.243 |
| H27 | -0.155 | 4.979 | -0.984 |
| H28 | -1.694 | 5.612 | -0.408 |
| H29 | -3.262 | 2.747 | -0.172 |
| H30 | -4.103 | 2.594 | -1.731 |
| H31 | -4.141 | 4.127 | -0.866 |
| H32 | 2.436 | -0.220 | 1.322 |
| H33 | 3.733 | -2.298 | 1.546 |

# COC(CCCO)(OC)c1ccco1

| atom | x (Å) | y (Å) | z (Å) |
| --- | --- | --- | --- |
| C1 | 0.453 | -2.422 | 1.256 |
| O2 | 0.740 | -1.538 | 0.186 |
| C3 | -0.307 | -0.647 | -0.137 |
| C4 | -0.710 | 0.255 | 1.022 |
| C5 | 0.460 | 1.031 | 1.603 |
| C6 | 0.059 | 1.888 | 2.789 |
| O7 | -0.941 | 2.845 | 2.469 |
| O8 | -1.480 | -1.338 | -0.492 |
| C9 | -1.358 | -2.157 | -1.644 |
| C10 | 0.245 | 0.143 | -1.287 |
| C11 | 1.427 | 0.119 | -1.950 |
| C12 | 1.336 | 1.136 | -2.957 |
| C13 | 0.108 | 1.690 | -2.820 |
| O14 | -0.575 | 1.099 | -1.802 |
| H15 | 1.261 | -3.148 | 1.269 |
| H16 | 0.429 | -1.901 | 2.215 |
| H17 | -0.497 | -2.934 | 1.103 |
| H18 | -1.478 | 0.936 | 0.657 |
| H19 | -1.181 | -0.364 | 1.788 |
| H20 | 1.249 | 0.344 | 1.917 |
| H21 | 0.903 | 1.669 | 0.831 |
| H22 | -0.377 | 1.268 | 3.572 |
| H23 | 0.941 | 2.381 | 3.208 |
| H24 | -0.593 | 3.419 | 1.784 |
| H25 | -2.291 | -2.705 | -1.725 |
| H26 | -1.210 | -1.556 | -2.543 |
| H27 | -0.528 | -2.859 | -1.546 |
| H28 | 2.247 | -0.540 | -1.740 |
| H29 | 2.082 | 1.412 | -3.680 |
| H30 | -0.412 | 2.473 | -3.340 |